Electron affinities of radicals, computed (gas phase, 298.15 K, from a machine-learned potential, ±2 kJ/mol):

{"radical": "C=CC=C(C(=C)C)C(=O)[CH]N", "anion": "C=CC=C(C(=C)C)C(=O)[CH-]N", "electron_affinity_kj_per_mol": 141}
{"radical": "C=CC=C(C(=C)C)C(=O)C[NH]", "anion": "C=CC=C(C(=C)C)C(=O)C[NH-]", "electron_affinity_kj_per_mol": 145}